## Conformers, calculated (isolated molecules, atoms numbered as in the SMILES, hydrogens last, ±0.1 kcal/mol)

### CN(CC(F)(F)F)C(=O)CCl

conformer: shape | energy above the lowest (kcal/mol)
1: C1-N2-C3-C4 80°; N2-C3-C4-F5 60°; C1-N2-C8-O9 -1°; N2-C8-C10-Cl11 -69° | 0.00
2: C1-N2-C3-C4 -76°; N2-C3-C4-F5 -178°; C1-N2-C8-O9 177°; N2-C8-C10-Cl11 -77° | 0.19
3: C1-N2-C3-C4 -77°; N2-C3-C4-F5 -176°; C1-N2-C8-O9 -179°; N2-C8-C10-Cl11 68° | 0.44
4: C1-N2-C3-C4 -74°; N2-C3-C4-F5 64°; C1-N2-C8-O9 177°; N2-C8-C10-Cl11 177° | 2.21

### C=CCCC(=O)C[C@H](O)C(C)C

1: C1-C2-C3-C4 4°; C2-C3-C4-C5 63°; C3-C4-C5-O6 -142°; C4-C5-C7-C8 179°; C5-C7-C8-O9 -62°; hydrogen bond O9-H···O6 2.12 Å | 0.00
2: C1-C2-C3-C4 -117°; C2-C3-C4-C5 -178°; C3-C4-C5-O6 -92°; C4-C5-C7-C8 -166°; C5-C7-C8-O9 -64°; hydrogen bond O9-H···O6 2.08 Å | 0.36
3: C1-C2-C3-C4 1°; C2-C3-C4-C5 179°; C3-C4-C5-O6 84°; C4-C5-C7-C8 177°; C5-C7-C8-O9 -60°; hydrogen bond O9-H···O6 2.12 Å | 0.52
4: C1-C2-C3-C4 -117°; C2-C3-C4-C5 -177°; C3-C4-C5-O6 94°; C4-C5-C7-C8 163°; C5-C7-C8-O9 62°; hydrogen bond O9-H···O6 2.06 Å | 0.94
5: C1-C2-C3-C4 -126°; C2-C3-C4-C5 78°; C3-C4-C5-O6 110°; C4-C5-C7-C8 -166°; C5-C7-C8-O9 -60°; hydrogen bond O9-H···O6 1.99 Å | 1.23

### C#Cc1nc2c(s1)N[C@H](C(=O)Oc1nn[nH]c1[C@H](C)F)C[C@H]2O

1: N8-C9-C10-O11 -134°; C9-C10-O12-C13 -175°; C10-O12-C13-N14 134°; N16-C17-C18-C19 126°; C21-C22-O23-H35 169° | 0.00
2: N8-C9-C10-O11 14°; C9-C10-O12-C13 176°; C10-O12-C13-N14 -126°; N16-C17-C18-C19 71°; C21-C22-O23-H35 169° | 0.68
3: N8-C9-C10-O11 15°; C9-C10-O12-C13 179°; C10-O12-C13-N14 -89°; N16-C17-C18-C19 145°; C21-C22-O23-H35 169° | 1.26
4: N8-C9-C10-O11 14°; C9-C10-O12-C13 177°; C10-O12-C13-N14 -89°; N16-C17-C18-C19 143°; C21-C22-O23-H35 169° | 1.26
5: N8-C9-C10-O11 7°; C9-C10-O12-C13 -174°; C10-O12-C13-N14 103°; N16-C17-C18-C19 -94°; C21-C22-O23-H35 164° | 2.54

### C#Cc1nc2c(s1)N[C@H](C(=O)Oc1nn[nH]c1[C@H](C)F)C[C@@H]2O

1: N8-C9-C10-O11 -2°; C9-C10-O12-C13 -172°; C10-O12-C13-N14 120°; N16-C17-C18-C19 99°; C21-C22-O23-H35 -168° | 0.00
2: N8-C9-C10-O11 -1°; C9-C10-O12-C13 171°; C10-O12-C13-N14 -135°; N16-C17-C18-C19 73°; C21-C22-O23-H35 -167° | 2.44
3: N8-C9-C10-O11 -1°; C9-C10-O12-C13 -178°; C10-O12-C13-N14 -135°; N16-C17-C18-C19 -15°; C21-C22-O23-H35 -166° | 3.82